**Conformers, computed (isolated molecules, atoms numbered as in the SMILES, hydrogens last, ±0.1 kcal/mol)**

C#C[C@H](P(C)C)[C@@](C)(CCl)[C@H]1CO[C@](CCO)([C@@H](C)P(C)C)C1

conformer	shape	relative energy (kcal/mol)
1	C2-C3-P4-C5 70°; C2-C3-C7-C8 -58°; C3-C7-C9-Cl10 75°; C3-C7-C11-C12 59°; O13-C14-C15-C16 -56°; hydrogen bond O17-H···O13 1.91 Å	0.00
2	C2-C3-P4-C5 143°; C2-C3-C7-C8 174°; C3-C7-C9-Cl10 -60°; C3-C7-C11-C12 65°; O13-C14-C15-C16 -168°	1.34
3	C2-C3-P4-C5 141°; C2-C3-C7-C8 48°; C3-C7-C9-Cl10 -173°; C3-C7-C11-C12 58°; O13-C14-C15-C16 42°; hydrogen bond O17-H···O13 1.95 Å	2.25
4	C2-C3-P4-C5 -34°; C2-C3-C7-C8 67°; C3-C7-C9-Cl10 58°; C3-C7-C11-C12 -36°; O13-C14-C15-C16 39°; hydrogen bond O17-H···O13 1.95 Å	2.86
5	C2-C3-P4-C5 -37°; C2-C3-C7-C8 -54°; C3-C7-C9-Cl10 -171°; C3-C7-C11-C12 50°; O13-C14-C15-C16 48°	3.15

C#C[C@H](SC)c1ncsc1[C@H](C)n1cnc2c1CCCC2

conformer	shape	relative energy (kcal/mol)
1	C2-C3-S4-C5 60°; C2-C3-C6-N7 -134°; S9-C10-C11-C12 85°; C10-C11-N13-C14 103°	0.00
2	C2-C3-S4-C5 -174°; C2-C3-C6-N7 -122°; S9-C10-C11-C12 36°; C10-C11-N13-C14 38°	0.05
3	C2-C3-S4-C5 -173°; C2-C3-C6-N7 -120°; S9-C10-C11-C12 37°; C10-C11-N13-C14 38°	0.06
4	C2-C3-S4-C5 65°; C2-C3-C6-N7 17°; S9-C10-C11-C12 -13°; C10-C11-N13-C14 -118°	0.20
5	C2-C3-S4-C5 -56°; C2-C3-C6-N7 -152°; S9-C10-C11-C12 35°; C10-C11-N13-C14 38°	1.01

C#C[C@H](SC)c1ncsc1[C@@H](C)n1cnc2c1CCCC2

conformer	shape	relative energy (kcal/mol)
1	C2-C3-S4-C5 177°; C2-C3-C6-N7 -128°; S9-C10-C11-C12 -34°; C10-C11-N13-C14 -28°	0.00
2	C2-C3-S4-C5 59°; C2-C3-C6-N7 -133°; S9-C10-C11-C12 -85°; C10-C11-N13-C14 -103°	0.01
3	C2-C3-S4-C5 58°; C2-C3-C6-N7 -129°; S9-C10-C11-C12 -36°; C10-C11-N13-C14 -27°	0.02
4	C2-C3-S4-C5 58°; C2-C3-C6-N7 -126°; S9-C10-C11-C12 -33°; C10-C11-N13-C14 -29°	0.26

C#C[C@H](SC1(N)CC1)S(=O)(=O)c1nnc(OCC)cc1[N+](=O)[O-]

conformer	shape	relative energy (kcal/mol)
1	C2-C3-S4-C5 -30°; C3-S4-C5-N6 -70°; S4-C5-N6-H26 -53°; C2-C3-S9-O10 56°; C3-S9-C12-N13 -54°	0.00
2	C2-C3-S4-C5 -30°; C3-S4-C5-N6 -69°; S4-C5-N6-H26 -53°; C2-C3-S9-O10 58°; C3-S9-C12-N13 99°	0.50
3	C2-C3-S4-C5 -71°; C3-S4-C5-N6 55°; S4-C5-N6-H26 -74°; C2-C3-S9-O10 52°; C3-S9-C12-N13 100°	0.81
4	C2-C3-S4-C5 128°; C3-S4-C5-N6 -74°; S4-C5-N6-H26 -50°; C2-C3-S9-O10 -172°; C3-S9-C12-N13 -35°	1.62
5	C2-C3-S4-C5 150°; C3-S4-C5-N6 93°; S4-C5-N6-H26 63°; C2-C3-S9-O10 177°; C3-S9-C12-N13 9°; hydrogen bond N6-H···O10 2.08 Å	2.53

C#C[C@H](S[C@]1(NN)CCCSC1)N1CNCC[C@H]1C

conformer	shape	relative energy (kcal/mol)
1	C2-C3-S4-C5 54°; C3-S4-C5-N6 -74°; S4-C5-N6-N7 -50°; C5-N6-N7-H23 -85°; C2-C3-N13-C14 54°; S4 on C5 equatorial; N6 on C5 axial; C3 on N13 equatorial; C19 on C18 equatorial	0.00
2	C2-C3-S4-C5 -179°; C3-S4-C5-N6 -62°; S4-C5-N6-N7 70°; C5-N6-N7-H23 -101°; C2-C3-N13-C14 57°; S4 on C5 equatorial; N6 on C5 axial; C3 on N13 equatorial; C19 on C18 equatorial	3.33

C#C[C@H](S[C@]1(NN)CCCSC1)N1CNCC[C@@H]1C

conformer	shape	relative energy (kcal/mol)
1	C2-C3-S4-C5 96°; C3-S4-C5-N6 56°; S4-C5-N6-N7 69°; C5-N6-N7-H23 41°; C2-C3-N13-C14 -171°; S4 on C5 axial; N6 on C5 equatorial; C3 on N13 equatorial; C19 on C18 axial	0.00
2	C2-C3-S4-C5 -48°; C3-S4-C5-N6 -28°; S4-C5-N6-N7 -62°; C5-N6-N7-H23 -146°; C2-C3-N13-C14 -58°; S4 on C5 axial; N6 on C5 equatorial; C3 on N13 equatorial; C19 on C18 axial; hydrogen bond N7-H···N13 2.11 Å	0.40
3	C2-C3-S4-C5 99°; C3-S4-C5-N6 -65°; S4-C5-N6-N7 71°; C5-N6-N7-H23 -98°; C2-C3-N13-C14 -37°; S4 on C5 equatorial; N6 on C5 axial; C3 on N13 equatorial; C19 on C18 axial	2.13
4	C2-C3-S4-C5 99°; C3-S4-C5-N6 -45°; S4-C5-N6-N7 -74°; C5-N6-N7-H23 161°; C2-C3-N13-C14 -33°; S4 on C5 equatorial; N6 on C5 axial; C3 on N13 equatorial; C19 on C18 axial	2.53
5	C2-C3-S4-C5 67°; C3-S4-C5-N6 65°; S4-C5-N6-N7 -80°; C5-N6-N7-H23 -86°; C2-C3-N13-C14 39°; S4 on C5 equatorial; N6 on C5 axial; C3 on N13 equatorial; C19 on C18 axial	3.87